## Geometry (calculated, isolated molecules, Å, at the energy minimum)

19
C7H8N2O2
H 0.3885 -2.0624 2.2201
H 0.7195 1.8532 1.2341
C -0.6278 0.4836 -2.6721
O -0.3995 -1.8556 1.6913
C -0.5647 1.4302 -1.6587
H -0.4174 -2.2283 -0.6522
C -0.5713 -0.8589 -2.3229
C -0.4043 -0.1820 -0.0410
H -0.6036 2.4871 -1.8884
N -0.4575 1.1153 -0.3660
H -0.7190 0.7957 -3.7016
O 1.7257 -0.7586 2.6573
H -0.6168 -1.6270 -3.0818
H -1.1153 0.0538 1.9365
H 2.1496 1.6822 2.2257
C -0.4576 -1.2028 -0.9829
C -0.3023 -0.4868 1.4396
C 1.0131 0.0242 2.0507
N 1.2607 1.3374 1.9122
SMILES: NC(=O)[C@H](O)c1ccccn1

28
C7H9BN6O5
O 4.1506 -1.3923 -2.7095
H -2.4391 0.2877 -2.4813
C 1.6852 0.0410 1.2061
O -3.2329 0.5655 -2.0005
N -0.6044 0.2379 -1.5235
C -3.6535 0.4635 0.3963
H -5.2890 -0.6934 0.7038
H -1.2230 0.8163 1.5475
H 3.2912 -1.1941 -3.0957
H -2.8861 2.1027 -0.6763
N -0.7429 0.6809 0.6708
N 2.7795 -0.4130 0.6127
N 1.7909 0.3404 2.5590
C 2.7608 -0.6316 -0.7243
H 2.4290 -0.3009 3.0143
N 1.7208 -0.4523 -1.5415
H 4.9942 -1.1401 0.2987
C 0.6151 -0.0159 -0.9337
C -2.7990 1.0129 -0.7449
B 4.1045 -1.1565 -1.3804
H -4.8025 -0.4961 -0.9680
C 0.5424 0.2491 0.4420
O 5.1995 -1.3643 -0.6135
H 0.4969 1.1002 3.6988
N -4.6785 -0.3038 0.0099
O 0.5344 0.2728 3.2113
C -1.3648 0.6353 -0.5311
O -3.3792 0.7484 1.5529
SMILES: NC(=O)[C@H](O)c1nc2nc(B(O)O)nc(NO)c2[nH]1

41
C17H18N2O3S
H 0.0050 0.9735 -3.6774
C -1.0319 0.1979 -0.5888
C 2.7121 -1.1472 -0.2560
C -5.2254 1.0262 -0.0852
H -4.6069 3.0680 0.1682
H 0.3978 -2.7338 -0.5914
H -5.5250 -1.0778 -0.3776
H -6.2761 1.2412 0.0487
C -2.9370 1.7785 -0.1890
H 3.5879 -1.0183 1.7005
C 0.1549 -1.4345 3.5934
H 2.9770 -2.2076 -0.3069
C 3.9694 0.9612 -0.0831
C 3.6834 -0.2371 -1.0147
H 3.9656 1.9087 -0.6168
C -3.4498 -0.5550 -0.4948
S -0.8509 -1.9570 2.2948
C 0.4103 -1.5498 1.2089
C -4.2872 2.0525 -0.0184
C 2.8850 0.8901 0.9931
H -0.5434 -0.5155 -2.9856
H -2.2064 2.5750 -0.1469
C -2.5116 0.4703 -0.4276
H 3.2024 0.0751 -1.9396
O -0.8272 -1.1909 -0.8313
H -0.1996 -1.4792 4.6113
N 1.3314 -0.9897 3.2589
H 4.9505 0.8478 0.3797
H 3.1523 1.3988 1.9167
H 1.9527 1.3189 0.6204
H -3.1222 -1.5671 -0.6778
H -0.5087 0.5010 0.3204
C 2.7103 -0.6203 1.1831
N -0.4523 0.4822 -2.9313
C 0.3639 -1.6838 -0.2839
C -0.4502 1.0605 -1.7102
H 4.5943 -0.7709 -1.2788
O -0.0957 2.2041 -1.4922
C 1.4792 -1.0558 1.8935
C -4.8032 -0.2748 -0.3243
O 1.4252 -0.9654 -0.8621
SMILES: NC(=O)[C@H](O[C@H]1O[C@H]2CCC[C@H]2c2ncsc21)c1ccccc1

41
C17H18N2O3S
C -1.3394 0.3012 -1.8299
H -1.5312 1.0112 -3.8918
C 0.2141 1.2710 3.0531
C 1.7894 0.2060 1.4381
S 1.1249 -2.4751 -0.5042
H -3.3176 1.8323 -0.6585
C 4.4454 -0.3612 0.8113
C -1.0852 -1.1426 0.7275
C -0.2496 -0.6921 -1.6479
H -0.9946 1.2936 -1.5145
H 5.4742 -0.5845 0.5665
C -2.4696 -0.1075 -0.8986
C 1.4794 -1.9459 -2.1008
H -0.8923 -0.2205 3.8888
C -2.0804 0.4348 -3.1525
O -0.4006 -0.7515 1.8849
C 2.3791 0.7711 0.3134
C -0.1755 -1.3612 -0.4572
H 1.7975 1.4233 -0.3252
H -0.5788 1.1539 4.9111
C 0.3400 0.4703 1.7577
H 4.4377 -1.5741 2.5841
C 3.8616 -0.9193 1.9456
C 3.7040 0.4871 -0.0027
C 2.5389 -0.6357 2.2583
O -2.0593 -0.1512 0.4568
N 0.7002 -1.0175 -2.5814
C -3.4178 1.1069 -2.7300
H -0.1070 1.0917 0.9821
H -1.5797 -2.0757 1.0108
H -2.2584 -0.5551 -3.5743
H 2.3073 -2.3713 -2.6461
H 2.0797 -1.0755 3.1342
H -4.5390 0.5828 -0.8891
H -3.4107 2.1662 -2.9776
O 0.6730 2.3930 3.1224
N -0.3934 0.6290 4.0764
C -3.5487 0.9116 -1.1947
H -4.2581 0.6621 -3.2585
H -2.8118 -1.1062 -1.2044
H 4.1522 0.9246 -0.8836
SMILES: NC(=O)[C@H](O[C@H]1O[C@H]2CCC[C@@H]2c2ncsc21)c1ccccc1

41
C17H18N2O3S
C -1.7197 -2.7048 -0.7736
C 2.0539 1.5711 3.1402
C 0.9961 1.7827 2.0536
C 1.4023 0.7806 0.9658
H 3.4060 1.0685 0.1598
C -0.2244 -2.0120 -3.3314
H 0.1613 -2.3057 -5.4160
H 1.8498 0.6319 3.6575
H 0.0022 -3.0337 -3.0596
H 3.1899 -0.3749 1.1375
N -1.1170 2.4758 3.2342
H -3.1114 -1.3523 -0.1267
C 3.3388 1.4633 2.3193
N -2.9174 -2.3267 -0.2676
C -0.4523 -0.2889 -5.0028
H 4.1502 0.9826 2.8616
C -0.8428 0.6087 -4.0180
S -2.7151 0.5399 2.6773
C -0.6930 -1.5754 -0.9034
H -0.3880 0.0292 -6.0337
H 2.0673 2.3724 3.8758
O 0.8798 -0.5276 1.2664
C -2.3317 2.0495 3.4183
C -1.1155 0.4744 2.0707
C -0.5137 -0.6112 1.2421
H -1.0846 1.6293 -4.2798
H -3.6676 -2.9928 -0.2878
H 0.2716 -1.9905 -0.6058
H 3.6767 2.4637 2.0447
O -1.4495 -3.8407 -1.1099
C -0.6152 -1.1096 -2.3409
H -1.2261 0.9001 -1.9222
C 2.9287 0.6787 1.0565
H -0.7470 -1.6056 1.6318
H 1.1072 2.7922 1.6471
C -0.1440 -1.6012 -4.6552
C -0.9257 0.2018 -2.6887
O -1.0289 -0.4767 -0.0692
H 1.0420 1.0751 -0.0212
H -3.0732 2.5810 3.9935
C -0.4201 1.5778 2.4597
SMILES: NC(=O)[C@H](O[C@H]1O[C@@H]2CCC[C@@H]2c2ncsc21)c1ccccc1

41
C17H18N2O3S
C -4.4497 1.6577 1.4859
H -0.1875 -2.3592 2.0147
H 4.0387 0.5267 -2.9102
H 3.4075 -1.3340 -1.4236
C 1.1746 -1.2872 -3.1681
C -1.6272 -0.7378 0.6540
H -0.8873 0.8525 2.7386
C 3.8091 1.3115 1.4631
H 2.1753 -0.1406 -4.7594
N 4.0251 0.6558 0.3604
H 3.1523 -1.4212 -4.0611
C -3.7032 0.6626 0.8666
H 2.4242 1.2265 -2.7421
H -4.1211 0.0972 0.0452
N -1.1159 -2.7315 1.9510
C 0.3268 0.4097 -0.0101
C -2.0548 -2.0892 1.2256
C 2.9863 0.2915 -2.7674
O -0.2258 -0.5788 0.8371
S 2.1540 1.5386 1.8884
C -2.6285 2.0860 2.9986
H 4.5945 1.6997 2.0925
C 1.3004 -1.0134 -1.6665
C -1.8832 1.0838 2.3854
H 1.0960 -1.8860 -1.0435
C 1.7122 0.6890 0.4689
H -1.3430 -3.6279 2.3383
H 0.2508 -0.8312 -3.5193
H -1.8598 -0.7756 -0.4124
H -5.4488 1.8756 1.1362
C 2.4163 -0.6503 -3.8291
C 2.7241 -0.4812 -1.4717
H 1.1120 -2.3548 -3.3697
O -3.1784 -2.5075 1.0302
H -2.2064 2.6374 3.8270
C -2.4157 0.3728 1.3126
H -0.3039 1.3009 0.0136
H -4.4911 3.1526 3.0273
C 2.8256 0.2960 -0.2080
C -3.9122 2.3745 2.5504
O 0.3379 0.0089 -1.3493
SMILES: NC(=O)[C@H](O[C@@H]1O[C@H]2CCC[C@H]2c2ncsc21)c1ccccc1